Reaction thermochemistry (calculated, isolated molecules, 298.15 K, machine-learned potential, ±0.6 kcal/mol)

{"reaction": "CSCC(O)CC(C)C → CSCC=CC(C)C + O", "reaction_enthalpy_kcal_per_mol": 11.0}
{"reaction": "CSCC(O)CC(C)C + OO → CC(C)CC(O)CS(C)=O + O", "reaction_enthalpy_kcal_per_mol": -52.4}
{"reaction": "CCC(=S)OCS(C)=O + ClCl → CCC(=S)OC(Cl)S(C)=O + Cl", "reaction_enthalpy_kcal_per_mol": -28.0}
{"reaction": "CCC(=S)OCS(C)=O + ClCl → CC(Cl)C(=S)OCS(C)=O + Cl", "reaction_enthalpy_kcal_per_mol": -26.5}
{"reaction": "C=NCB(O)O + [H][H] → CNCB(O)O", "reaction_enthalpy_kcal_per_mol": -22.4}
{"reaction": "C=NCB(O)O + ClCl → C=NC(Cl)B(O)O + Cl", "reaction_enthalpy_kcal_per_mol": -29.8}
{"reaction": "C#CCC(=O)C1CO1 + O → C#CCC(O)(O)C1CO1", "reaction_enthalpy_kcal_per_mol": -9.7}
{"reaction": "C#CCC(=O)C1CO1 + [H][H] → C=CCC(=O)C1CO1", "reaction_enthalpy_kcal_per_mol": -41.8}
{"reaction": "COC(=O)CNCC#N + O → COC(=O)CNCC(N)=O", "reaction_enthalpy_kcal_per_mol": -20.9}
{"reaction": "COC(=O)CNCC#N + C → CC#N + CNCC(=O)OC", "reaction_enthalpy_kcal_per_mol": 1.0}
{"reaction": "OCCC1CNCN1 + ClCl → OC(Cl)CC1CNCN1 + Cl", "reaction_enthalpy_kcal_per_mol": -36.6}
{"reaction": "OCCC1CNCN1 + C → CC1CNCN1 + CCO", "reaction_enthalpy_kcal_per_mol": 6.1}
{"reaction": "COc1cccc(O)c1 + ClCl → COc1cc(O)ccc1Cl + Cl", "reaction_enthalpy_kcal_per_mol": -27.2}
{"reaction": "COc1cccc(O)c1 + ClCl → COc1cc(O)cc(Cl)c1 + Cl", "reaction_enthalpy_kcal_per_mol": -29.2}